## Computed electron affinities of radicals (gas phase, 298.15 K, ±0.6 kcal/mol)

radical: anion, electron affinity (kcal/mol)
CN(C)C[N]c1cccc(C(=O)O)c1: CN(C)C[N-]c1cccc(C(=O)O)c1, 48.4
[S]c1ccc(-c2ccc(Cl)cc2)s1: [S-]c1ccc(-c2ccc(Cl)cc2)s1, 59.3
CN(C)CNc1cccc(C([O])=O)c1: CN(C)CNc1cccc(C(=O)[O-])c1, 80.8